Calculated positions (Å) and forces (eV/Å, ±0.009), one bond to hydrogen stretched or pressed. Atoms in the order of the SMILES, hydrogens last

| molecule | bond | relaxed length (Å) | length (Å) | force on H, away from its neighbour (eV/Å) | energy above the relaxed shape (eV) |
| --- | --- | --- | --- | --- | --- |
| NCC[SiH2]N | C3–H10 | 1.094 | 1.007 | 3.598 | 0.143 |
| CC(=O)C/C=N\OC(=O)Cc1ccc(N)cc1 | C12–H26 | 1.083 | 0.952 | 6.677 | 0.383 |

## NCC[SiH2]N

atom x y z Fx Fy Fz
N1 -1.342 -0.755 0.665 0.044 0.009 -0.004
C2 -0.495 -1.392 -0.352 -0.040 0.037 -0.045
C3 0.868 -0.713 -0.368 -1.641 0.663 -2.911
Si4 0.725 1.142 -0.574 -0.028 -0.010 -0.066
N5 0.252 1.907 0.887 0.037 0.035 0.016
H6 -0.943 -0.911 1.582 -0.015 -0.006 0.001
H7 -2.262 -1.174 0.674 -0.023 -0.009 0.003
H8 -0.983 -1.248 -1.316 -0.020 -0.009 -0.008
H9 -0.387 -2.471 -0.201 0.010 -0.009 0.007
H10 1.364 -0.912 0.486 1.764 -0.714 3.053
H11 1.473 -1.118 -1.183 -0.050 0.030 -0.042
H12 2.040 1.723 -0.923 -0.002 0.001 0.005
H13 -0.186 1.365 -1.726 -0.003 0.014 -0.007
H14 0.501 2.871 1.039 -0.013 -0.032 -0.003
H15 -0.669 1.703 1.236 -0.020 -0.002 0.003

## CC(=O)C/C=N\OC(=O)Cc1ccc(N)cc1

atom x y z Fx Fy Fz
C1 -1.503 -0.188 -1.461 -0.006 -0.032 0.041
C2 -1.623 -1.606 -1.944 0.002 0.015 -0.036
O3 -1.598 -1.903 -3.117 0.001 0.002 0.016
C4 -1.769 -2.695 -0.877 0.010 -0.005 0.017
C5 -0.530 -2.780 -0.043 -0.006 -0.004 -0.007
N6 -0.282 -2.182 1.057 0.003 -0.007 -0.009
O7 -1.413 -1.443 1.477 -0.008 0.026 0.019
C8 -1.137 -0.468 2.405 0.001 -0.012 0.004
O9 -2.076 0.092 2.894 0.006 -0.007 -0.012
C10 0.306 -0.105 2.644 0.000 0.004 -0.038
C11 0.825 0.676 1.457 0.068 -0.012 -0.079
C12 0.268 1.915 1.138 4.724 -2.410 -3.704
C13 0.704 2.634 0.035 0.079 -0.110 -0.012
C14 1.713 2.127 -0.788 0.009 0.015 -0.030
N15 2.193 2.872 -1.864 0.015 -0.007 -0.036
C16 2.275 0.889 -0.471 -0.031 0.031 0.030
C17 1.833 0.177 0.637 0.000 -0.034 0.021
H18 -2.296 0.041 -0.750 0.002 0.002 -0.005
H19 -1.537 0.489 -2.308 0.000 0.016 -0.027
H20 -0.557 -0.060 -0.930 0.002 0.003 0.000
H21 -2.623 -2.459 -0.245 0.000 0.002 0.003
H22 -1.931 -3.636 -1.395 0.000 0.003 -0.001
H23 0.300 -3.379 -0.396 0.001 0.001 0.001
H24 0.906 -0.997 2.797 -0.003 0.000 0.005
H25 0.314 0.503 3.545 0.002 0.002 0.016
H26 -0.427 2.271 1.683 -4.874 2.504 3.816
H27 0.263 3.596 -0.191 -0.015 0.020 0.000
H28 1.538 3.540 -2.235 0.004 -0.009 0.002
H29 2.617 2.326 -2.595 -0.011 0.015 0.022
H30 3.066 0.487 -1.091 0.015 -0.008 -0.017
H31 2.272 -0.786 0.860 0.007 -0.005 -0.003